**Calculated effects of one substituent (gas phase, 298.15 K, from a machine-learned potential, ±2 kJ/mol)**

Bond dissociation enthalpy:

substituent: molecule, product, bond dissociation enthalpy (kJ/mol)
- fluoro: O=Cc1cccc(F)n1, O=Cc1cc[c]c(F)n1 + [H], 483.3
- acetyl: CC(=O)c1cccc(C=O)n1, CC(=O)c1[c]ccc(C=O)n1 + [H], 483.0
- acetoxy: CC(=O)Oc1cccc(C=O)n1, CC(=O)Oc1[c]ccc(C=O)n1 + [H], 480.9
- amino: Nc1cccc(C=O)n1, Nc1[c]ccc(C=O)n1 + [H], 474.0
- aminomethyl: NCc1cccc(C=O)n1, NCc1[c]ccc(C=O)n1 + [H], 474.3
- phenyl: O=Cc1cccc(-c2ccccc2)n1, O=Cc1cc[c]c(-c2ccccc2)n1 + [H], 468.8
- acetamido: CC(=O)Nc1cccc(C=O)n1, CC(=O)Nc1[c]ccc(C=O)n1 + [H], 478.4
- mercapto: O=Cc1cccc(S)n1, O=Cc1cc[c]c(S)n1 + [H], 476.7
- formyl: O=Cc1cccc(C=O)n1, O=Cc1[c]ccc(C=O)n1 + [H], 483.5
- hydroxymethyl: O=Cc1cccc(CO)n1, O=Cc1cc[c]c(CO)n1 + [H], 475.5
- cyano: N#Cc1cccc(C=O)n1, N#Cc1[c]ccc(C=O)n1 + [H], 481.4
- hydroxy: O=Cc1cccc(O)n1, O=Cc1cc[c]c(O)n1 + [H], 482.0

- hydroxymethyl: CCN(C)C(=O)CCO, CCN(C)[C]=O + [CH2]CO, 372.1
- acetamido: CCN(C)C(=O)CNC(C)=O, CCN(C)[C]=O + [CH2]NC(C)=O, 340.3
- hydroxy: CCN(C)C(=O)CO, CCN(C)[C]=O + [CH2]O, 355.0
- trifluoromethyl: CCN(C)C(=O)CC(F)(F)F, CCN(C)[C]=O + [CH2]C(F)(F)F, 355.9
- aminomethyl: CCN(C)C(=O)CCN, CCN(C)[C]=O + [CH2]CN, 365.8
- phenyl: CCN(C)C(=O)Cc1ccccc1, CCN(C)[C]=O + [CH2]c1ccccc1, 309.3
- methoxycarbonyl: CCN(C)C(=O)CC(=O)OC, CCN(C)[C]=O + [CH2]C(=O)OC, 336.7
- nitro: CCN(C)C(=O)C[N+](=O)[O-], CCN(C)[C]=O + [CH2][N+](=O)[O-], 344.2
- cyclopropyl: CCN(C)C(=O)CC1CC1, CCN(C)[C]=O + [CH2]C1CC1, 341.9
- fluoro: CCN(C)C(=O)CF, CCN(C)[C]=O + [CH2]F, 350.6
- methyl: CCC(=O)N(C)CC, [CH2]C + CCN(C)[C]=O, 355.0
- H: CCN(C)C(C)=O, CCN(C)[C]=O + [CH3], 359.2

Proton affinity:

substituent: molecule, product, proton affinity (kJ/mol)
- H: CC(=O)OC(=O)CP(C)C, CC(=[OH+])OC(=O)CP(C)C, 848.7
- propynyl: CC#CCC(=O)OC(=O)CP(C)C, CC#CCC(=[OH+])OC(=O)CP(C)C, 854.2
- silyl: CP(C)CC(=O)OC(=O)C[SiH3], CP(C)CC(=O)OC(=[OH+])C[SiH3], 870.1
- amino: CP(C)CC(=O)OC(=O)CN, CP(C)CC(=O)OC(=[OH+])CN, 876.9
- methylthio: CSCC(=O)OC(=O)CP(C)C, CSCC(=[OH+])OC(=O)CP(C)C, 853.4
- cyclobutyl: CP(C)CC(=O)OC(=O)CC1CCC1, CP(C)CC(=O)OC(=[OH+])CC1CCC1, 866.5
- cyano: CP(C)CC(=O)OC(=O)CC#N, CP(C)CC(=O)OC(=[OH+])CC#N, 803.8